# Bonds broken and formed, calculated (gas phase, 298.15 K, bond dissociation enthalpies in kcal/mol, ±0.5 kcal/mol)

C=CC=CC(=O)CF + hydrogen bromide, Br -> C=CC=CC(=O)Br + fluoromethane, CF; broken C-C in C=CC=CC(=O)CF 82.7, Br-H in hydrogen bromide, Br 87.2; formed C-Br in C=CC=CC(=O)Br 68.8, C-H in fluoromethane, CF 101.0; ΔH 169.9 - 169.8 = 0.1 kcal/mol